## Computed conformers (gas phase, atoms numbered as in the SMILES, hydrogens last, ±0.1 kcal/mol)

### NS(=O)(=O)c1c(F)c(O)c(C(=O)O)c2[nH]nnc12

conformer: shape, energy above the lowest (kcal/mol)
1: H19-N1-S2-O3 38°; N1-S2-C5-C6 148°; C6-C8-O9-H21 180°; C8-C10-C11-O12 0°; C10-C11-O13-H22 -180°; hydrogen bond N1-H···N17 2.18 Å; hydrogen bond O9-H···O12 1.77 Å, 0.00
2: H19-N1-S2-O3 -109°; N1-S2-C5-C6 -136°; C6-C8-O9-H21 -180°; C8-C10-C11-O12 0°; C10-C11-O13-H22 180°; hydrogen bond O9-H···O12 1.77 Å, 1.77
3: H19-N1-S2-O3 -57°; N1-S2-C5-C6 150°; C6-C8-O9-H21 1°; C8-C10-C11-O12 -180°; C10-C11-O13-H22 0°; hydrogen bond N1-H···N17 2.20 Å, 2.88
4: H19-N1-S2-O3 8°; N1-S2-C5-C6 52°; C6-C8-O9-H21 -180°; C8-C10-C11-O12 -1°; C10-C11-O13-H22 180°; hydrogen bond O9-H···O12 1.77 Å, 4.04
5: H19-N1-S2-O3 -108°; N1-S2-C5-C6 -137°; C6-C8-O9-H21 0°; C8-C10-C11-O12 180°; C10-C11-O13-H22 -180°, 5.45

### CS(=O)(=O)c1ccc(NO)nc1

1: C1-S2-C5-C6 90°; C7-C8-N9-O10 29°; C8-N9-O10-H19 -124°, 0.00
2: C1-S2-C5-C6 -88°; C7-C8-N9-O10 30°; C8-N9-O10-H19 -124°, 0.01
3: C1-S2-C5-C6 -90°; C7-C8-N9-O10 -168°; C8-N9-O10-H19 -8°; hydrogen bond O10-H···N11 1.92 Å, 1.36
4: C1-S2-C5-C6 -94°; C7-C8-N9-O10 -25°; C8-N9-O10-H19 -63°, 2.57

### N#C[C@H]1C[C@@H]2NCSCC[C@]12OC(F)(F)F

1: C10-C11-O12-C13 -55°; C11-O12-C13-F14 -159°, 0.00
2: C10-C11-O12-C13 128°; C11-O12-C13-F14 -169°, 1.22
3: C10-C11-O12-C13 -41°; C11-O12-C13-F14 79°, 2.51
4: C10-C11-O12-C13 55°; C11-O12-C13-F14 50°, 2.92

### N#C[C@H]1C[C@@H]2NCSCC[C@@]12OC(F)(F)F

1: C10-C11-O12-C13 84°; C11-O12-C13-F14 88°, 0.00
2: C10-C11-O12-C13 54°; C11-O12-C13-F14 40°, 1.06
3: C10-C11-O12-C13 86°; C11-O12-C13-F14 -154°, 1.38
4: C10-C11-O12-C13 171°; C11-O12-C13-F14 179°, 5.27
5: C10-C11-O12-C13 51°; C11-O12-C13-F14 -86°, 5.67

### CC(C)(C)c1cc(-c2ccc(F)cc2)on1

1: C1-C2-C5-C6 -180°; C6-C7-C8-C9 180°, 0.00
2: C1-C2-C5-C6 0°; C6-C7-C8-C9 -180°, 0.67

### C=CO[C@H](/C=C\[S@](C)=O)SC

1: C1-C2-O3-C4 -3°; C2-O3-C4-C5 -160°; O3-C4-C5-C6 136°; C5-C6-S7-C8 128°; O3-C4-S10-C11 -174°, 0.00
2: C1-C2-O3-C4 7°; C2-O3-C4-C5 -82°; O3-C4-C5-C6 -17°; C5-C6-S7-C8 -79°; O3-C4-S10-C11 -67°, 0.23
3: C1-C2-O3-C4 -171°; C2-O3-C4-C5 -165°; O3-C4-C5-C6 135°; C5-C6-S7-C8 127°; O3-C4-S10-C11 -173°, 0.36
4: C1-C2-O3-C4 171°; C2-O3-C4-C5 -166°; O3-C4-C5-C6 7°; C5-C6-S7-C8 -89°; O3-C4-S10-C11 60°, 0.54
5: C1-C2-O3-C4 -2°; C2-O3-C4-C5 -80°; O3-C4-C5-C6 139°; C5-C6-S7-C8 -131°; O3-C4-S10-C11 -168°, 0.89